Conformers, computed (isolated molecules, atoms numbered as in the SMILES, hydrogens last, from a machine-learned potential, ±0.1 kcal/mol)

**CC(C)([C@@H](Br)[Si@@](C)(CF)CCl)n1ncnc1[C@@](Cl)(B(O)O)[N+](=O)[O-]**

conformer	shape	ΔE (kcal/mol)
1	C1-C2-C4-Br5 175°; C2-C4-Si6-C7 38°; C4-Si6-C8-F9 -51°; C4-Si6-C10-Cl11 -151°; C1-C2-N12-N13 79°; hydrogen bond O21-H···O24 2.13 Å	0.00
2	C1-C2-C4-Br5 -167°; C2-C4-Si6-C7 -46°; C4-Si6-C8-F9 66°; C4-Si6-C10-Cl11 101°; C1-C2-N12-N13 151°; hydrogen bond O20-H···O24 1.89 Å	7.24
3	C1-C2-C4-Br5 166°; C2-C4-Si6-C7 -77°; C4-Si6-C8-F9 170°; C4-Si6-C10-Cl11 164°; C1-C2-N12-N13 136°	10.57

**CC(C)([C@@H](Br)[Si@@](C)(CF)CCl)n1ncnc1[C@](Cl)(B(O)O)[N+](=O)[O-]**

conformer	shape	ΔE (kcal/mol)
1	C1-C2-C4-Br5 157°; C2-C4-Si6-C7 -55°; C4-Si6-C8-F9 42°; C4-Si6-C10-Cl11 -171°; C1-C2-N12-N13 169°; hydrogen bond O21-H···O24 2.12 Å	0.00
2	C1-C2-C4-Br5 50°; C2-C4-Si6-C7 168°; C4-Si6-C8-F9 177°; C4-Si6-C10-Cl11 60°; C1-C2-N12-N13 -137°; hydrogen bond O21-H···O23 2.08 Å	0.32
3	C1-C2-C4-Br5 -69°; C2-C4-Si6-C7 41°; C4-Si6-C8-F9 63°; C4-Si6-C10-Cl11 172°; C1-C2-N12-N13 170°; hydrogen bond O21-H···O23 2.12 Å	1.14
4	C1-C2-C4-Br5 157°; C2-C4-Si6-C7 50°; C4-Si6-C8-F9 -53°; C4-Si6-C10-Cl11 99°; C1-C2-N12-N13 165°; hydrogen bond O21-H···O23 2.12 Å	1.57
5	C1-C2-C4-Br5 165°; C2-C4-Si6-C7 168°; C4-Si6-C8-F9 -136°; C4-Si6-C10-Cl11 176°; C1-C2-N12-N13 141°; hydrogen bond O21-H···O23 2.12 Å	1.58

**CC(C)([C@@H](Br)[Si@](C)(CF)CCl)n1ncnc1[C@@](Cl)(B(O)O)[N+](=O)[O-]**

conformer	shape	ΔE (kcal/mol)
1	C1-C2-C4-Br5 174°; C2-C4-Si6-C7 54°; C4-Si6-C8-F9 87°; C4-Si6-C10-Cl11 -61°; C1-C2-N12-N13 -63°; hydrogen bond O20-H···O24 2.21 Å; hydrogen bond O21-H···N15 1.78 Å	0.00
2	C1-C2-C4-Br5 -62°; C2-C4-Si6-C7 59°; C4-Si6-C8-F9 86°; C4-Si6-C10-Cl11 -58°; C1-C2-N12-N13 -25°; hydrogen bond O20-H···N15 1.78 Å	0.40
3	C1-C2-C4-Br5 -56°; C2-C4-Si6-C7 175°; C4-Si6-C8-F9 47°; C4-Si6-C10-Cl11 -175°; C1-C2-N12-N13 -24°; hydrogen bond O21-H···O24 2.00 Å	4.35
4	C1-C2-C4-Br5 -54°; C2-C4-Si6-C7 -52°; C4-Si6-C8-F9 93°; C4-Si6-C10-Cl11 178°; C1-C2-N12-N13 -26°	6.15
5	C1-C2-C4-Br5 -74°; C2-C4-Si6-C7 163°; C4-Si6-C8-F9 54°; C4-Si6-C10-Cl11 171°; C1-C2-N12-N13 22°	11.08

**CC(C)([C@@H](Br)[Si@](C)(CF)CCl)n1ncnc1[C@](Cl)(B(O)O)[N+](=O)[O-]**

conformer	shape	ΔE (kcal/mol)
1	C1-C2-C4-Br5 65°; C2-C4-Si6-C7 -175°; C4-Si6-C8-F9 116°; C4-Si6-C10-Cl11 -175°; C1-C2-N12-N13 -150°; hydrogen bond O20-H···N15 1.80 Å	0.00
2	C1-C2-C4-Br5 -59°; C2-C4-Si6-C7 -48°; C4-Si6-C8-F9 94°; C4-Si6-C10-Cl11 176°; C1-C2-N12-N13 169°; hydrogen bond O21-H···N15 1.77 Å	1.49
3	C1-C2-C4-Br5 55°; C2-C4-Si6-C7 -50°; C4-Si6-C8-F9 -166°; C4-Si6-C10-Cl11 31°; C1-C2-N12-N13 -166°; hydrogen bond O20-H···O23 1.93 Å	3.89
4	C1-C2-C4-Br5 66°; C2-C4-Si6-C7 5°; C4-Si6-C8-F9 178°; C4-Si6-C10-Cl11 52°; C1-C2-N12-N13 78°	6.15
5	C1-C2-C4-Br5 48°; C2-C4-Si6-C7 33°; C4-Si6-C8-F9 169°; C4-Si6-C10-Cl11 64°; C1-C2-N12-N13 -101°	8.78